Isomers of C9H17NO3Si (calculated, gas phase, 298.15 K, ±0.6 kcal/mol)

isomer,enthalpy above the lowest of these (kcal/mol)
CC(=O)NCC(=O)C(=O)C[Si](C)(C)C,0.0
CC(=O)NCC(=O)/C=C(\O)[Si](C)(C)C,1.3